Isomers (calculated, isolated molecules, 298.15 K)

C13H21NSi (±0.2 kcal/mol)

isomer: enthalpy above the lowest of these (kcal/mol)
C/N=C(\C[Si](C)(C)C)c1ccc(C)cc1: 0.0
C/N=C(/C[Si](C)(C)C)c1ccc(C)cc1: 1.3

C7H11NO2S (±0.2 kcal/mol)

CC(=O)N[C@@H]1CC[C@H](S)C1=O: 0.0
CC(=O)N[C@@H]1CC[C@@H](S)C1=O: 0.3

C7H8N4O (±0.2 kcal/mol)

C(=N\c1cncnn1)/C1COC1: 0.0
C(=N/c1cncnn1)/C1COC1: 1.9

C10H12N6O2 (±0.8 kcal/mol)

O=C(O)Nc1nc(CCCc2cccnn2)n[nH]1: 0.0
CCOCN(C(C)=O)c1cnnc2nnncc12: 80.2

C14H14N2O2 (±0.3 kcal/mol)

C(=N\c1cccc2cccnc12)/[C@@H]1CCOCO1: 0.0
C(=N/c1cccc2cccnc12)/[C@@H]1CCOCO1: 1.7

C11H19N (±0.2 kcal/mol)

C1C[C@@H]2CC[C@@H]3NCC[C@@H]3[C@H]2C1: 0.0
C1C[C@@H]2CC[C@@H]3NCC[C@H]3[C@@H]2C1: 1.0
C1C[C@@H]2CC[C@@H]3NCC[C@@H]3[C@@H]2C1: 2.9
C1C[C@@H]2CC[C@@H]3NCC[C@H]3[C@H]2C1: 10.6